Computed reaction thermochemistry (gas phase, 298.15 K, ±4 kJ/mol)

reaction: heat of reaction (kJ/mol)
CC(C)(C)CCC(CC(=O)O)S(C)(=O)=O + methanol, CO = COC(=O)CC(CCC(C)(C)C)S(C)(=O)=O + water, O: -18.4
CC(C)(C)CCC(CC(=O)O)S(C)(=O)=O + methane, C = CC(C)(C)CCCS(C)(=O)=O + propionic acid, CCC(=O)O: 12.4
CC(C)(C)CCC(CC(=O)O)S(C)(=O)=O + chlorine, ClCl = CC(C)(C)CCC(C(Cl)C(=O)O)S(C)(=O)=O + hydrogen chloride, Cl: -96.3
CC(C)(C)CCC(CC(=O)O)S(C)(=O)=O + methane, C = CCCC(C)(C)C + CS(=O)(=O)CCC(=O)O: 17.6